Conformers of O=CNc1cnns1, calculated (gas phase, atoms numbered as in the SMILES, hydrogens last, ±0.1 kcal/mol):

conformer	shape	ΔE (kcal/mol)
1	O1-C2-N3-C4 0°; C2-N3-C4-C5 -180°	0.00
2	O1-C2-N3-C4 0°; C2-N3-C4-C5 -1°	2.19
3	O1-C2-N3-C4 -179°; C2-N3-C4-C5 -180°	3.22
4	O1-C2-N3-C4 -179°; C2-N3-C4-C5 0°	4.31

11
O=CNc1cnns1 conformer 1, 0.00 kcal/mol
O 1.8466 -0.7009 1.5520
C 1.8240 -0.9518 0.3691
N 0.8115 -0.5579 -0.4584
C -0.2842 0.1615 -0.0112
C -1.3449 0.5927 -0.7673
N -2.2831 1.2773 -0.0606
N -2.0044 1.3969 1.1912
S -0.5450 0.6633 1.5931
H 2.6071 -1.5149 -0.1508
H 0.8556 -0.8035 -1.4322
H -1.4832 0.4374 -1.8250

11
O=CNc1cnns1 conformer 2, 2.19 kcal/mol
O -1.1111 -0.4115 -1.9554
C -1.3669 0.5654 -1.2971
N -0.7525 0.8946 -0.1145
C 0.2490 0.1473 0.4877
C 0.8187 -1.0366 0.0837
N 1.7850 -1.4853 0.9342
N 2.0040 -0.7463 1.9542
S 0.9901 0.6227 1.9436
H -2.1281 1.3051 -1.5768
H -1.0567 1.7374 0.3402
H 0.5686 -1.5929 -0.7998

11
O=CNc1cnns1 conformer 3, 3.22 kcal/mol
O 0.5376 2.5682 -1.8466
C 0.3072 1.9050 -0.8688
N 0.2166 0.5345 -0.8935
C -0.0569 -0.2696 0.1945
C -0.1463 -1.6396 0.1907
N -0.4316 -2.1773 1.4073
N -0.5698 -1.3310 2.3527
S -0.3481 0.2684 1.7835
H 0.1486 2.3290 0.1331
H 0.3563 0.0975 -1.7913
H -0.0137 -2.2852 -0.6616

11
O=CNc1cnns1 conformer 4, 4.31 kcal/mol
O -1.4155 -1.1712 2.5300
C -1.0979 -0.5526 1.5465
N 0.0645 -0.8009 0.8546
C 0.4842 -0.1173 -0.2723
C -0.1227 0.9152 -0.9482
N 0.5823 1.3525 -2.0277
N 1.6848 0.7412 -2.2404
S 1.9430 -0.4711 -1.0718
H -1.7004 0.2564 1.1175
H 0.6384 -1.5404 1.2269
H -1.0607 1.3882 -0.7152